# Reaction enthalpies from bond strengths, calculated (gas phase, 298.15 K, bond dissociation enthalpies in kcal/mol, from a machine-learned potential, ±0.6 kcal/mol)

N#CC=COc1ccccc1 + CCl (chloromethane) → C (methane) + N#CC=COc1cccc(Cl)c1; broken H-C in N#CC=COc1ccccc1 113.2, C-Cl in CCl (chloromethane) 83.6; formed H-C in C (methane) 104.7, C-Cl in N#CC=COc1cccc(Cl)c1 96.5; ΔH 196.8 - 201.2 = -4.4 kcal/mol